Tautomers, computed (gas phase, 298.15 K, machine-learned potential, ±0.5 kcal/mol)

| tautomer A | tautomer B | ΔH (A to B) (kcal/mol) | ΔG (A to B) (kcal/mol) |
| --- | --- | --- | --- |
| CN(C)C1CCCC(C=O)O1 | CN(C)C1CCCC(=CO)O1 | 4.4 | 4.8 |